Heats of reaction (computed, gas phase, 298.15 K, ±0.03 to 0.06 eV):

reaction: heat of reaction (eV)
- CC(=O)NCOC(=O)NCC(C)(C)C + C = CC(C)(C)C + CNC(=O)OCNC(C)=O: 0.227
- CC(=O)NCOC(=O)NCC(C)(C)C + O = CC(=O)NCOC(=O)O + CC(C)(C)CN: 0.585
- CC(=O)NCOC(=O)NCC(C)(C)C + O = CC(=O)O + CC(C)(C)CNC(=O)OCN: 0.147
- CC(=O)NCOC(=O)NCC(C)(C)C + ClCl = CC(=O)NC(Cl)OC(=O)NCC(C)(C)C + Cl: -1.191
- C#CCC(=O)C=CC(O)CC#N + O = C#CCC(O)(O)C=CC(O)CC#N: -0.209
- C#CCC(=O)C=CC(O)CC#N + C=CC=C = C#CCC(=O)C1CC=CCC1C(O)CC#N: -1.681
- C#CCC(=O)C=CC(O)CC#N = C#CCC(=O)C=CC(=O)CC#N + [H][H]: 0.778
- C#CCC(=O)C=CC(O)CC#N + O = C#CCC(=O)CC(O)C(O)CC#N: -0.639
- CC(=O)CP(C)c1cc(O)nc(NC(=O)NC2CCCCCC2)n1 + CO = COC(C)(O)CP(C)c1cc(O)nc(NC(=O)NC2CCCCCC2)n1: 0.125
- CC(=O)CP(C)c1cc(O)nc(NC(=O)NC2CCCCCC2)n1 + NO = CC(CP(C)c1cc(O)nc(NC(=O)NC2CCCCCC2)n1)=NO + O: -0.374
- CC(=O)CP(C)c1cc(O)nc(NC(=O)NC2CCCCCC2)n1 + ClCl = CC(=O)CP(C)c1cc(O)nc(NC(=O)NC2CCCCC(Cl)C2)n1 + Cl: -1.192
- CC(=O)CP(C)c1cc(O)nc(NC(=O)NC2CCCCCC2)n1 + O[N+](=O)[O-] = CC(=O)CP(C)c1nc(NC(=O)NC2CCCCCC2)nc(O)c1[N+](=O)[O-] + O: -0.994
- CC(=O)C1CC(CO)CO1 + CN = CN=C(C)C1CC(CO)CO1 + O: -0.144
- CC(=O)C1CC(CO)CO1 + [H][H] = CC(O)C1CC(CO)CO1: -0.737
- CC(=O)C1CC(CO)CO1 + CO = COC(C)(O)C1CC(CO)CO1: -0.490
- CC(=O)C1CC(CO)CO1 + C = CC + O=CC1CC(CO)CO1: 0.434
- CC(=O)C(C)(C)CS(C)(=O)=O + CN = CN=C(C)C(C)(C)CS(C)(=O)=O + O: 0.027
- CC(=O)C(C)(C)CS(C)(=O)=O + ClCl = CC(C)(CS(C)(=O)=O)C(=O)CCl + Cl: -1.063
- CC(=O)C(C)(C)CS(C)(=O)=O + C = CC(=O)C(C)C + CCS(C)(=O)=O: 0.198
- CC(=O)C(C)(C)CS(C)(=O)=O + ClCl = CC(=O)C(C)(C)C(Cl)S(C)(=O)=O + Cl: -1.079
- CCNS(=O)(=O)c1cccc(C(=O)O)c1 + ClCl = O=C(O)c1cccc(S(=O)(=O)NCCCl)c1 + Cl: -1.233
- CCNS(=O)(=O)c1cccc(C(=O)O)c1 = CCNS(=O)(=O)c1ccccc1 + O=C=O: -0.211
- CCNS(=O)(=O)c1cccc(C(=O)O)c1 + ClCl = CCNS(=O)(=O)c1ccc(Cl)c(C(=O)O)c1 + Cl: -1.009
- CCNS(=O)(=O)c1cccc(C(=O)O)c1 + ClCl = CC(Cl)NS(=O)(=O)c1cccc(C(=O)O)c1 + Cl: -1.400
- COC(=O)C1C=CCCC1C(C)(C)C + O = COC(=O)C1C(O)CCCC1C(C)(C)C: -0.427
- COC(=O)C1C=CCCC1C(C)(C)C + Br = COC(=O)C1CC(Br)CCC1C(C)(C)C: -0.768
- COC(=O)C1C=CCCC1C(C)(C)C + Cl = COC(=O)C1CC(Cl)CCC1C(C)(C)C: -0.660
- COC(=O)C1C=CCCC1C(C)(C)C + ClCl = CC(C)(C)C1CCC=CC1C(=O)OCCl + Cl: -1.241
- CS(=O)(=O)COc1cccc(C(=O)O)c1 + ClCl = O=C(O)c1cccc(OCS(=O)(=O)CCl)c1 + Cl: -0.978
- CS(=O)(=O)COc1cccc(C(=O)O)c1 + O[N+](=O)[O-] = CS(=O)(=O)COc1cc(C(=O)O)ccc1[N+](=O)[O-] + O: -1.050
- CS(=O)(=O)COc1cccc(C(=O)O)c1 + ClCl = CS(=O)(=O)C(Cl)Oc1cccc(C(=O)O)c1 + Cl: -1.179
- CS(=O)(=O)COc1cccc(C(=O)O)c1 + ClCl = CS(=O)(=O)COc1cc(Cl)cc(C(=O)O)c1 + Cl: -1.220